## Isomers, computed (isolated molecules, 298.15 K, ±0.2 kcal/mol)

### C8H13NOS

isomer	ΔH relative to the lowest isomer listed (kcal/mol)
C=C[C@H](N/C=C\SC)C(C)=O	0.0
C=C[C@H](N/C=C/SC)C(C)=O	1.5

### C12H24O2Si

isomer	ΔH relative to the lowest isomer listed (kcal/mol)
COC(=O)[C@H]1CC[C@H]([C@@H](C)[Si](C)(C)C)C1	0.0
COC(=O)[C@H]1CC[C@@H]([C@H](C)[Si](C)(C)C)C1	0.4
COC(=O)[C@H]1CC[C@@H]([C@@H](C)[Si](C)(C)C)C1	0.4
COC(=O)[C@H]1CC[C@H]([C@H](C)[Si](C)(C)C)C1	0.5

### C9H11FS

isomer	ΔH relative to the lowest isomer listed (kcal/mol)
C=C[C@H](CF)S/C=C\C#CC	0.0
C=C[C@H](CF)S/C=C/C#CC	0.8